Calculated bond strengths (gas phase, 298.15 K, some bonds left out, ±0.6 kcal/mol):

O=NC(CO)CCO:

{"bond": "O-H", "radicals_formed": "[O]CC(CCO)N=O + hydrogen atom, [H]", "bond_dissociation_enthalpy_kcal_per_mol": 107.3}
{"bond": "O-H", "radicals_formed": "[O]CCC(CO)N=O + hydrogen atom, [H]", "bond_dissociation_enthalpy_kcal_per_mol": 105.3}
{"bond": "C-H", "radicals_formed": "O=NC(CO)C[CH]O + hydrogen atom, [H]", "bond_dissociation_enthalpy_kcal_per_mol": 95.4}
{"bond": "C-O", "radicals_formed": "[CH2]CC(CO)N=O + hydroxyl radical, [OH]", "bond_dissociation_enthalpy_kcal_per_mol": 94.8}
{"bond": "C-H", "radicals_formed": "O=NC([CH]O)CCO + hydrogen atom, [H]", "bond_dissociation_enthalpy_kcal_per_mol": 94.4}
{"bond": "C-C", "radicals_formed": "[CH2]C(CO)N=O + [CH2]O", "bond_dissociation_enthalpy_kcal_per_mol": 85.3}
{"bond": "C-H", "radicals_formed": "O=N[C](CO)CCO + hydrogen atom, [H]", "bond_dissociation_enthalpy_kcal_per_mol": 66.8}
{"bond": "C-C", "radicals_formed": "O=N[CH]CO + [CH2]CO", "bond_dissociation_enthalpy_kcal_per_mol": 61.1}
{"bond": "C-C", "radicals_formed": "O=N[CH]CCO + [CH2]O", "bond_dissociation_enthalpy_kcal_per_mol": 56.9}
{"bond": "C-N", "radicals_formed": "[N]=O + OC[CH]CCO", "bond_dissociation_enthalpy_kcal_per_mol": 39.0}

O=NC(COc1ccccc1)c1ccc(Cl)cc1:

{"bond": "C-H", "radicals_formed": "O=NC(COc1ccccc1)c1c[c]c(Cl)cc1 + hydrogen atom, [H]", "bond_dissociation_enthalpy_kcal_per_mol": 114.6}
{"bond": "C-H", "radicals_formed": "O=NC(COc1cc[c]cc1)c1ccc(Cl)cc1 + hydrogen atom, [H]", "bond_dissociation_enthalpy_kcal_per_mol": 113.7}
{"bond": "C-H", "radicals_formed": "O=NC(COc1ccccc1)c1[c]cc(Cl)cc1 + hydrogen atom, [H]", "bond_dissociation_enthalpy_kcal_per_mol": 112.7}
{"bond": "C-H", "radicals_formed": "O=NC(COc1c[c]ccc1)c1ccc(Cl)cc1 + hydrogen atom, [H]", "bond_dissociation_enthalpy_kcal_per_mol": 112.5}
{"bond": "C-H", "radicals_formed": "O=NC(COc1[c]cccc1)c1ccc(Cl)cc1 + hydrogen atom, [H]", "bond_dissociation_enthalpy_kcal_per_mol": 112.5}
{"bond": "C-O", "radicals_formed": "[O]CC(N=O)c1ccc(Cl)cc1 + phenyl radical, [c]1ccccc1", "bond_dissociation_enthalpy_kcal_per_mol": 102.4}
{"bond": "C-Cl", "radicals_formed": "O=NC(COc1ccccc1)c1cc[c]cc1 + chlorine atom, [Cl]", "bond_dissociation_enthalpy_kcal_per_mol": 96.8}
{"bond": "C-C", "radicals_formed": "O=N[CH]COc1ccccc1 + Clc1cc[c]cc1", "bond_dissociation_enthalpy_kcal_per_mol": 73.9}
{"bond": "C-H", "radicals_formed": "O=N[C](COc1ccccc1)c1ccc(Cl)cc1 + hydrogen atom, [H]", "bond_dissociation_enthalpy_kcal_per_mol": 65.7}
{"bond": "C-C", "radicals_formed": "O=N[CH]c1ccc(Cl)cc1 + [CH2]Oc1ccccc1", "bond_dissociation_enthalpy_kcal_per_mol": 54.5}
{"bond": "C-N", "radicals_formed": "[N]=O + Clc1ccc([CH]COc2ccccc2)cc1", "bond_dissociation_enthalpy_kcal_per_mol": 28.1}

O=NC(C[SiH3])CCl:

{"bond": "C-H", "radicals_formed": "O=NC([CH][SiH3])CCl + hydrogen atom, [H]", "bond_dissociation_enthalpy_kcal_per_mol": 97.2}
{"bond": "C-H", "radicals_formed": "O=NC([CH]Cl)C[SiH3] + hydrogen atom, [H]", "bond_dissociation_enthalpy_kcal_per_mol": 95.2}
{"bond": "Si-H", "radicals_formed": "O=NC(C[SiH2])CCl + hydrogen atom, [H]", "bond_dissociation_enthalpy_kcal_per_mol": 92.8}
{"bond": "C-H", "radicals_formed": "O=N[C](C[SiH3])CCl + hydrogen atom, [H]", "bond_dissociation_enthalpy_kcal_per_mol": 67.0}
{"bond": "C-C", "radicals_formed": "O=N[CH]CCl + [CH2][SiH3]", "bond_dissociation_enthalpy_kcal_per_mol": 58.3}
{"bond": "C-C", "radicals_formed": "O=N[CH]C[SiH3] + [CH2]Cl", "bond_dissociation_enthalpy_kcal_per_mol": 56.1}
{"bond": "C-N", "radicals_formed": "[N]=O + [SiH3]C[CH]CCl", "bond_dissociation_enthalpy_kcal_per_mol": 35.8}

O=NC(C[SiH3])c1cccs1:

{"bond": "C-H", "radicals_formed": "O=NC(C[SiH3])c1cc[c]s1 + hydrogen atom, [H]", "bond_dissociation_enthalpy_kcal_per_mol": 117.8}
{"bond": "C-H", "radicals_formed": "O=NC(C[SiH3])c1[c]ccs1 + hydrogen atom, [H]", "bond_dissociation_enthalpy_kcal_per_mol": 115.8}
{"bond": "C-H", "radicals_formed": "O=NC(C[SiH3])c1c[c]cs1 + hydrogen atom, [H]", "bond_dissociation_enthalpy_kcal_per_mol": 115.8}
{"bond": "Si-H", "radicals_formed": "O=NC(C[SiH2])c1cccs1 + hydrogen atom, [H]", "bond_dissociation_enthalpy_kcal_per_mol": 92.5}
{"bond": "C-C", "radicals_formed": "O=N[CH]C[SiH3] + [c]1cccs1", "bond_dissociation_enthalpy_kcal_per_mol": 76.4}
{"bond": "C-H", "radicals_formed": "O=N[C](C[SiH3])c1cccs1 + hydrogen atom, [H]", "bond_dissociation_enthalpy_kcal_per_mol": 65.3}
{"bond": "C-C", "radicals_formed": "O=N[CH]c1cccs1 + [CH2][SiH3]", "bond_dissociation_enthalpy_kcal_per_mol": 55.3}
{"bond": "C-N", "radicals_formed": "[N]=O + [SiH3]C[CH]c1cccs1", "bond_dissociation_enthalpy_kcal_per_mol": 23.4}

O=NC(Cc1ccc([N+](=O)[O-])cc1)c1cccs1:

{"bond": "C-H", "radicals_formed": "O=NC(Cc1ccc([N+](=O)[O-])cc1)c1cc[c]s1 + hydrogen atom, [H]", "bond_dissociation_enthalpy_kcal_per_mol": 117.8}
{"bond": "C-H", "radicals_formed": "O=NC(Cc1ccc([N+](=O)[O-])cc1)c1[c]ccs1 + hydrogen atom, [H]", "bond_dissociation_enthalpy_kcal_per_mol": 116.0}
{"bond": "C-H", "radicals_formed": "O=NC(Cc1ccc([N+](=O)[O-])cc1)c1c[c]cs1 + hydrogen atom, [H]", "bond_dissociation_enthalpy_kcal_per_mol": 116.0}
{"bond": "C-H", "radicals_formed": "O=NC(Cc1c[c]c([N+](=O)[O-])cc1)c1cccs1 + hydrogen atom, [H]", "bond_dissociation_enthalpy_kcal_per_mol": 115.5}
{"bond": "C-H", "radicals_formed": "O=NC(Cc1[c]cc([N+](=O)[O-])cc1)c1cccs1 + hydrogen atom, [H]", "bond_dissociation_enthalpy_kcal_per_mol": 113.4}
{"bond": "C-H", "radicals_formed": "O=NC([CH]c1ccc([N+](=O)[O-])cc1)c1cccs1 + hydrogen atom, [H]", "bond_dissociation_enthalpy_kcal_per_mol": 87.2}
{"bond": "C-C", "radicals_formed": "O=N[CH]Cc1ccc([N+](=O)[O-])cc1 + [c]1cccs1", "bond_dissociation_enthalpy_kcal_per_mol": 78.0}
{"bond": "C-H", "radicals_formed": "O=N[C](Cc1ccc([N+](=O)[O-])cc1)c1cccs1 + hydrogen atom, [H]", "bond_dissociation_enthalpy_kcal_per_mol": 66.5}
{"bond": "C-C", "radicals_formed": "O=N[CH]c1cccs1 + [CH2]c1ccc([N+](=O)[O-])cc1", "bond_dissociation_enthalpy_kcal_per_mol": 45.1}
{"bond": "C-N", "radicals_formed": "[N]=O + O=[N+]([O-])c1ccc(C[CH]c2cccs2)cc1", "bond_dissociation_enthalpy_kcal_per_mol": 25.0}

O=NC(Cc1ccccc1)c1ccccc1:

{"bond": "C-H", "radicals_formed": "O=NC(Cc1ccccc1)c1cc[c]cc1 + hydrogen atom, [H]", "bond_dissociation_enthalpy_kcal_per_mol": 112.9}
{"bond": "C-H", "radicals_formed": "O=NC(Cc1cc[c]cc1)c1ccccc1 + hydrogen atom, [H]", "bond_dissociation_enthalpy_kcal_per_mol": 112.9}
{"bond": "C-H", "radicals_formed": "O=NC(Cc1ccccc1)c1[c]cccc1 + hydrogen atom, [H]", "bond_dissociation_enthalpy_kcal_per_mol": 112.9}
{"bond": "C-H", "radicals_formed": "O=NC(Cc1ccccc1)c1c[c]ccc1 + hydrogen atom, [H]", "bond_dissociation_enthalpy_kcal_per_mol": 112.7}
{"bond": "C-H", "radicals_formed": "O=NC(Cc1c[c]ccc1)c1ccccc1 + hydrogen atom, [H]", "bond_dissociation_enthalpy_kcal_per_mol": 112.6}
{"bond": "C-H", "radicals_formed": "O=NC(Cc1[c]cccc1)c1ccccc1 + hydrogen atom, [H]", "bond_dissociation_enthalpy_kcal_per_mol": 112.6}
{"bond": "C-H", "radicals_formed": "O=NC([CH]c1ccccc1)c1ccccc1 + hydrogen atom, [H]", "bond_dissociation_enthalpy_kcal_per_mol": 87.1}
{"bond": "C-C", "radicals_formed": "O=N[CH]Cc1ccccc1 + phenyl radical, [c]1ccccc1", "bond_dissociation_enthalpy_kcal_per_mol": 72.8}
{"bond": "C-H", "radicals_formed": "O=N[C](Cc1ccccc1)c1ccccc1 + hydrogen atom, [H]", "bond_dissociation_enthalpy_kcal_per_mol": 65.6}
{"bond": "C-C", "radicals_formed": "O=N[CH]c1ccccc1 + benzyl radical, [CH2]c1ccccc1", "bond_dissociation_enthalpy_kcal_per_mol": 45.6}
{"bond": "C-N", "radicals_formed": "[N]=O + [CH](Cc1ccccc1)c1ccccc1", "bond_dissociation_enthalpy_kcal_per_mol": 29.6}

O=NC(Cc1ccco1)Oc1ccccc1:

{"bond": "C-H", "radicals_formed": "O=NC(Cc1[c]cco1)Oc1ccccc1 + hydrogen atom, [H]", "bond_dissociation_enthalpy_kcal_per_mol": 120.2}
{"bond": "C-H", "radicals_formed": "O=NC(Cc1c[c]co1)Oc1ccccc1 + hydrogen atom, [H]", "bond_dissociation_enthalpy_kcal_per_mol": 120.0}
{"bond": "C-H", "radicals_formed": "O=NC(Cc1cc[c]o1)Oc1ccccc1 + hydrogen atom, [H]", "bond_dissociation_enthalpy_kcal_per_mol": 120.0}
{"bond": "C-H", "radicals_formed": "O=NC(Cc1ccco1)Oc1cc[c]cc1 + hydrogen atom, [H]", "bond_dissociation_enthalpy_kcal_per_mol": 113.7}
{"bond": "C-H", "radicals_formed": "O=NC(Cc1ccco1)Oc1c[c]ccc1 + hydrogen atom, [H]", "bond_dissociation_enthalpy_kcal_per_mol": 112.7}
{"bond": "C-H", "radicals_formed": "O=NC(Cc1ccco1)Oc1[c]cccc1 + hydrogen atom, [H]", "bond_dissociation_enthalpy_kcal_per_mol": 112.4}
{"bond": "C-H", "radicals_formed": "O=NC([CH]c1ccco1)Oc1ccccc1 + hydrogen atom, [H]", "bond_dissociation_enthalpy_kcal_per_mol": 85.4}
{"bond": "C-H", "radicals_formed": "O=N[C](Cc1ccco1)Oc1ccccc1 + hydrogen atom, [H]", "bond_dissociation_enthalpy_kcal_per_mol": 69.2}
{"bond": "C-C", "radicals_formed": "O=N[CH]Oc1ccccc1 + [CH2]c1ccco1", "bond_dissociation_enthalpy_kcal_per_mol": 47.6}
{"bond": "C-O", "radicals_formed": "O=N[CH]Cc1ccco1 + phenoxy radical, [O]c1ccccc1", "bond_dissociation_enthalpy_kcal_per_mol": 38.2}
{"bond": "C-N", "radicals_formed": "[N]=O + [CH](Cc1ccco1)Oc1ccccc1", "bond_dissociation_enthalpy_kcal_per_mol": 38.1}

O=NC(Cl)Cc1ccc([N+](=O)[O-])cc1:

{"bond": "C-H", "radicals_formed": "O=NC(Cl)Cc1c[c]c([N+](=O)[O-])cc1 + hydrogen atom, [H]", "bond_dissociation_enthalpy_kcal_per_mol": 115.7}
{"bond": "C-H", "radicals_formed": "O=NC(Cl)Cc1[c]cc([N+](=O)[O-])cc1 + hydrogen atom, [H]", "bond_dissociation_enthalpy_kcal_per_mol": 113.6}
{"bond": "C-C", "radicals_formed": "[CH2]C(Cl)N=O + O=[N+]([O-])c1cc[c]cc1", "bond_dissociation_enthalpy_kcal_per_mol": 102.2}
{"bond": "C-H", "radicals_formed": "O=NC(Cl)[CH]c1ccc([N+](=O)[O-])cc1 + hydrogen atom, [H]", "bond_dissociation_enthalpy_kcal_per_mol": 89.2}
{"bond": "C-N", "radicals_formed": "O=NC(Cl)Cc1cc[c]cc1 + O=[N+][O-]", "bond_dissociation_enthalpy_kcal_per_mol": 73.5}
{"bond": "C-H", "radicals_formed": "O=N[C](Cl)Cc1ccc([N+](=O)[O-])cc1 + hydrogen atom, [H]", "bond_dissociation_enthalpy_kcal_per_mol": 69.8}
{"bond": "C-Cl", "radicals_formed": "O=N[CH]Cc1ccc([N+](=O)[O-])cc1 + chlorine atom, [Cl]", "bond_dissociation_enthalpy_kcal_per_mol": 52.7}
{"bond": "C-C", "radicals_formed": "O=N[CH]Cl + [CH2]c1ccc([N+](=O)[O-])cc1", "bond_dissociation_enthalpy_kcal_per_mol": 48.4}
{"bond": "C-N", "radicals_formed": "[N]=O + O=[N+]([O-])c1ccc(C[CH]Cl)cc1", "bond_dissociation_enthalpy_kcal_per_mol": 36.3}